**Conformers (computed, gas phase, atoms numbered as in the SMILES, hydrogens last, from a machine-learned potential, ±0.1 kcal/mol)**

C=C[C@]12CC[C@H](S(N)(=O)=O)C[C@@H]1[C@H]2[P@@](C)CC(C)(C)C:

conformer	shape	energy above the lowest (kcal/mol)
1	C1-C2-C3-C4 -25°; C5-C6-S7-N8 -66°; C6-S7-N8-H29 116°; C12-C13-P14-C15 150°; C13-P14-C16-C17 93°; C2 on C3 axial; C13 on C3 equatorial; S7 on C6 equatorial; C13 on C12 equatorial	0.00
2	C1-C2-C3-C4 -25°; C5-C6-S7-N8 59°; C6-S7-N8-H29 118°; C12-C13-P14-C15 149°; C13-P14-C16-C17 93°; C2 on C3 axial; C13 on C3 equatorial; S7 on C6 equatorial; C13 on C12 equatorial	0.24
3	C1-C2-C3-C4 164°; C5-C6-S7-N8 173°; C6-S7-N8-H29 -117°; C12-C13-P14-C15 149°; C13-P14-C16-C17 93°; C2 on C3 axial; C13 on C3 equatorial; S7 on C6 equatorial; C13 on C12 equatorial	1.28
4	C1-C2-C3-C4 -131°; C5-C6-S7-N8 59°; C6-S7-N8-H29 117°; C12-C13-P14-C15 164°; C13-P14-C16-C17 164°	1.55
5	C1-C2-C3-C4 -131°; C5-C6-S7-N8 174°; C6-S7-N8-H29 -119°; C12-C13-P14-C15 164°; C13-P14-C16-C17 163°	1.62

C=C[C@]12CC[C@@H](S(N)(=O)=O)C[C@H]1[C@H]2[P@@](C)CC(C)(C)C:

conformer	shape	energy above the lowest (kcal/mol)
1	C1-C2-C3-C4 -4°; C5-C6-S7-N8 -60°; C6-S7-N8-H29 120°; C12-C13-P14-C15 148°; C13-P14-C16-C17 93°	0.00
2	C1-C2-C3-C4 124°; C5-C6-S7-N8 61°; C6-S7-N8-H29 120°; C12-C13-P14-C15 169°; C13-P14-C16-C17 160°	0.01
3	C1-C2-C3-C4 119°; C5-C6-S7-N8 -61°; C6-S7-N8-H29 -115°; C12-C13-P14-C15 147°; C13-P14-C16-C17 94°	1.33
4	C1-C2-C3-C4 119°; C5-C6-S7-N8 -177°; C6-S7-N8-H29 120°; C12-C13-P14-C15 147°; C13-P14-C16-C17 91°	1.39
5	C1-C2-C3-C4 117°; C5-C6-S7-N8 -177°; C6-S7-N8-H29 119°; C12-C13-P14-C15 173°; C13-P14-C16-C17 162°	1.68

C=C[C@]12CC[C@](S)(CC)[C@@]1(NN)CC2:

conformer	shape	energy above the lowest (kcal/mol)
1	C1-C2-C3-C4 -117°; C5-C6-S7-H22 167°; C5-C6-C8-C9 53°; C6-C10-N11-N12 -179°; C10-N11-N12-H29 35°	0.00
2	C1-C2-C3-C4 -124°; C5-C6-S7-H22 168°; C5-C6-C8-C9 52°; C6-C10-N11-N12 73°; C10-N11-N12-H29 -161°	0.12
3	C1-C2-C3-C4 -112°; C5-C6-S7-H22 48°; C5-C6-C8-C9 51°; C6-C10-N11-N12 176°; C10-N11-N12-H29 -36°	1.18
4	C1-C2-C3-C4 -160°; C5-C6-S7-H22 63°; C5-C6-C8-C9 164°; C6-C10-N11-N12 73°; C10-N11-N12-H29 163°	4.78